Calculated vibrations of CO[C@H]1C[C@@](C=O)(NN)C[C@H](C#Cc2cnc(O)[nH]2)[C@H]1Br, C13H17BrN4O3 (gas phase, harmonic)

Harmonic vibrations (cm^-1): 29, 37, 48, 62, 71, 95, 105, 114, 136, 144, 151, 165, 178, 194, 238, 250, 260, 275, 301, 326, 341, 349, 370, 407, 407, 412, 455, 480, 491, 516, 535, 554, 578, 615, 639, 660, 673, 719, 736, 741, 759, 804, 847, 856, 917, 931, 944, 955, 981, 1003, 1022, 1035, 1063, 1086, 1101, 1118, 1157, 1158, 1167, 1168, 1185, 1208, 1222, 1224, 1243, 1265, 1279, 1281, 1303, 1304, 1320, 1338, 1351, 1356, 1375, 1382, 1393, 1416, 1419, 1479, 1481, 1497, 1502, 1506, 1521, 1550, 1608, 1631, 1694, 1764, 2291, 2945, 2956, 3004, 3046, 3048, 3060, 3069, 3101, 3108, 3125, 3147, 3271, 3470, 3535, 3575, 3580, 3820
Zero-point energy: 8.256 eV
Entropy at 298.15 K (vibrations below 60 cm^-1 counted as 60): 632.2 J/(mol K)
Rotational constants (GHz): 0.397, 0.140, 0.120